Bond dissociation enthalpies of FCCCCBr (calculated, isolated molecules, 298.15 K, ±0.4 kcal/mol):

{"bond": "C-F", "radicals_formed": "[F] (fluorine atom) + [CH2]CCCBr", "bond_dissociation_enthalpy_kcal_per_mol": 113.3}
{"bond": "C-H", "radicals_formed": "FC[CH]CCBr + [H] (hydrogen atom)", "bond_dissociation_enthalpy_kcal_per_mol": 100.3}
{"bond": "C-H", "radicals_formed": "F[CH]CCCBr + [H] (hydrogen atom)", "bond_dissociation_enthalpy_kcal_per_mol": 99.7}
{"bond": "C-H", "radicals_formed": "FCCC[CH]Br + [H] (hydrogen atom)", "bond_dissociation_enthalpy_kcal_per_mol": 98.7}
{"bond": "C-H", "radicals_formed": "FCC[CH]CBr + [H] (hydrogen atom)", "bond_dissociation_enthalpy_kcal_per_mol": 96.6}
{"bond": "C-C", "radicals_formed": "[CH2]F + [CH2]CCBr", "bond_dissociation_enthalpy_kcal_per_mol": 92.4}
{"bond": "C-C", "radicals_formed": "[CH2]CCF + [CH2]Br", "bond_dissociation_enthalpy_kcal_per_mol": 90.2}
{"bond": "C-C", "radicals_formed": "[CH2]CF + [CH2]CBr", "bond_dissociation_enthalpy_kcal_per_mol": 88.5}
{"bond": "C-Br", "radicals_formed": "[CH2]CCCF + [Br] (bromine atom)", "bond_dissociation_enthalpy_kcal_per_mol": 71.6}